Reaction enthalpies from bond strengths (computed, isolated molecules, 298.15 K, bond dissociation enthalpies in kcal/mol, ±0.7 kcal/mol)

N#Cc1ccc(C(O)Cc2ccncc2)cc1 + CCl -> CC(O)c1ccc(C#N)cc1 + ClCc1ccncc1
Broken: C-C in N#Cc1ccc(C(O)Cc2ccncc2)cc1 63.2, C-Cl in CCl 83.6
Formed: C-C in CC(O)c1ccc(C#N)cc1 73.9, C-Cl in ClCc1ccncc1 71.5
ΔH = 146.8 - 145.4 = 1.4 kcal/mol